## Geometry and vibrations (calculated, isolated molecules, Å, at the energy minimum)

### COc1cc(SC=O)c(F)c(F)c1Br, C8H5BrF2O2S

19
COc1cc(SC=O)c(F)c(F)c1Br C8H5BrF2O2S
S -0.20 -2.73 -0.72
C 0.62 -0.26 0.14
H 3.37 2.32 0.85
H 3.03 0.60 1.15
O -1.59 -1.60 -2.69
O 1.41 1.89 0.92
C -1.94 0.57 0.78
H 1.60 -0.61 -0.14
F -3.18 0.95 1.08
C -0.88 1.42 1.00
C 0.42 1.00 0.68
F -2.80 -1.49 0.08
C -1.04 -2.58 -2.28
H -0.97 -3.53 -2.84
C -0.47 -1.12 -0.07
C -1.75 -0.70 0.25
C 2.73 1.48 0.58
H 2.82 1.28 -0.49
Br -1.18 3.12 1.72

Vibrational wavenumbers, cm⁻¹: 39, 52, 84, 108, 142, 151, 158, 198, 215, 249, 267, 277, 302, 316, 372, 394, 467, 475, 518, 588, 623, 653, 685, 729, 751, 831, 850, 929, 953, 1001, 1139, 1182, 1202, 1218, 1266, 1299, 1364, 1365, 1476, 1487, 1508, 1516, 1525, 1627, 1644, 1747, 2987, 3029, 3101, 3170, 3230
Zero-point energy: 3.190 eV
Entropy at 298.15 K (vibrations below 60 cm^-1 counted as 60): 498.0 J/(mol K)
Rotational constants (GHz): 0.774, 0.293, 0.229

### COc1cc(Sc2cccc(S(N)(=O)=O)c2)cnc1C(C)C, C15H18N2O3S2

40
COc1cc(Sc2cccc(S(N)(=O)=O)c2)cnc1C(C)C C15H18N2O3S2
C 3.01 -1.31 1.01
H 0.28 0.10 -3.44
C -1.16 0.80 -1.26
H -3.24 -1.25 -0.56
H 1.94 -3.70 2.97
C 4.17 1.18 1.00
C 0.27 2.01 0.22
H 4.99 -2.11 1.15
C -3.66 0.86 -0.89
H 0.49 -3.26 2.22
H -4.71 2.02 0.61
H -3.69 0.74 -1.97
H -3.93 -0.42 0.83
H -5.69 1.58 -0.80
C 2.19 -0.19 0.93
C -4.70 1.90 -0.47
C 4.96 0.05 1.11
H -4.48 2.87 -0.91
H -4.96 -0.84 -0.54
H 1.12 -0.31 0.87
O 3.28 -3.87 0.84
C -0.85 2.40 0.92
H 6.04 0.16 1.18
C 0.12 1.20 -0.91
C -3.96 -0.50 -0.25
S 1.86 2.57 0.75
H -0.76 3.00 1.82
N 1.47 -3.05 2.35
O 1.21 -2.81 -0.08
C -2.26 1.28 -0.51
O -1.44 -0.03 -2.29
C 4.39 -1.22 1.10
C -0.34 -0.64 -2.94
S 2.24 -2.90 0.91
N -2.09 2.06 0.55
H 4.63 2.16 0.97
H 0.27 -1.21 -2.23
H -0.76 -1.31 -3.68
C 2.78 1.07 0.90
H 0.98 0.89 -1.48

Vibrational wavenumbers, cm⁻¹: 14, 20, 22, 30, 46, 73, 101, 118, 123, 153, 166, 182, 201, 216, 217, 230, 254, 264, 289, 294, 309, 323, 338, 370, 398, 417, 433, 435, 450, 474, 498, 508, 531, 551, 585, 597, 620, 628, 659, 680, 696, 739, 789, 798, 804, 892, 902, 903, 907, 926, 932, 934, 938, 979, 999, 1011, 1066, 1089, 1094, 1101, 1117, 1125, 1140, 1144, 1163, 1185, 1187, 1198, 1213, 1220, 1248, 1300, 1304, 1313, 1341, 1345, 1388, 1398, 1405, 1418, 1424, 1445, 1484, 1491, 1493, 1496, 1501, 1508, 1510, 1518, 1522, 1590, 1595, 1618, 1626, 1630, 3024, 3031, 3042, 3062, 3100, 3110, 3116, 3118, 3133, 3164, 3183, 3183, 3202, 3212, 3215, 3223, 3538, 3655
Zero-point energy: 8.569 eV
Entropy at 298.15 K (vibrations below 60 cm^-1 counted as 60): 647.1 J/(mol K)
Rotational constants (GHz): 0.359, 0.159, 0.128

### COc1cc([N+](=O)[O-])cc([N+](=O)[O-])c1C(=O)OCNC(C)=O, C11H11N3O8

33
COc1cc([N+](=O)[O-])cc([N+](=O)[O-])c1C(=O)OCNC(C)=O C11H11N3O8
C -1.69 0.85 -2.82
O -1.12 -1.49 1.57
O 0.39 1.12 0.17
C 1.43 -2.24 1.69
N -2.11 1.66 -3.98
H 0.60 -1.12 3.22
O 0.83 -1.75 0.47
C -0.88 -0.65 -0.65
O -3.18 -2.88 -2.14
C 1.06 2.35 -0.04
C -0.43 0.67 -0.81
H 1.88 0.53 4.61
N -2.21 -2.55 -1.49
C 2.32 -0.18 2.63
H -2.85 -0.85 -3.43
O -1.67 2.80 -4.06
H 1.62 2.33 -0.98
C -2.18 -0.43 -2.70
H 2.88 1.61 3.62
C -0.82 1.43 -1.90
H 0.87 -3.10 2.03
H 2.44 -2.49 1.40
O 3.23 -0.15 1.83
H 0.35 3.18 -0.05
C -1.75 -1.16 -1.60
C -0.44 -1.37 0.58
O -1.57 -3.29 -0.75
H -0.49 2.44 -2.06
H 1.75 2.46 0.79
N 1.45 -1.25 2.71
C 2.04 0.92 3.61
O -2.87 1.14 -4.77
H 1.14 1.45 3.31

Vibrational wavenumbers, cm⁻¹: 13, 29, 42, 47, 55, 68, 74, 77, 93, 139, 147, 158, 172, 177, 194, 201, 236, 262, 277, 319, 324, 354, 378, 410, 436, 472, 507, 524, 540, 569, 584, 605, 629, 644, 680, 730, 753, 754, 786, 797, 817, 839, 880, 900, 920, 941, 955, 962, 993, 1061, 1082, 1115, 1122, 1128, 1181, 1181, 1200, 1222, 1273, 1307, 1318, 1334, 1354, 1379, 1390, 1400, 1436, 1450, 1478, 1487, 1491, 1494, 1506, 1510, 1518, 1546, 1596, 1605, 1646, 1674, 1776, 1787, 3036, 3048, 3114, 3121, 3123, 3172, 3173, 3201, 3250, 3258, 3632
Zero-point energy: 6.424 eV
Entropy at 298.15 K (vibrations below 60 cm^-1 counted as 60): 639.9 J/(mol K)
Rotational constants (GHz): 0.449, 0.192, 0.142